Conformers, calculated (isolated molecules, atoms numbered as in the SMILES, hydrogens last, machine-learned potential, ±0.1 kcal/mol):

**CC(C)(C)[C@H]1C[C@H](/C=N\O)C[C@@H]1C(=O)Nc1cnn(C(=O)O)n1**

conformer: shape | ΔE (kcal/mol)
1: C1-C2-C5-C6 65°; C6-C7-C8-N9 157°; C8-N9-O10-H38 -179°; C11-C12-C13-O14 -80°; C12-C13-N15-C16 -177° | 0.00
2: C1-C2-C5-C6 -177°; C6-C7-C8-N9 83°; C8-N9-O10-H38 179°; C11-C12-C13-O14 -76°; C12-C13-N15-C16 -177° | 0.00
3: C1-C2-C5-C6 65°; C6-C7-C8-N9 133°; C8-N9-O10-H38 -179°; C11-C12-C13-O14 -76°; C12-C13-N15-C16 -179° | 0.08
4: C1-C2-C5-C6 -176°; C6-C7-C8-N9 142°; C8-N9-O10-H38 -179°; C11-C12-C13-O14 -80°; C12-C13-N15-C16 -176° | 0.08

**CC(C)(C)[C@H]1C[C@@H](/C=N/O)C[C@@H]1C(=O)Nc1cnn(C(=O)O)n1**

1: C1-C2-C5-C6 57°; C6-C7-C8-N9 0°; C8-N9-O10-H38 179°; C11-C12-C13-O14 -11°; C12-C13-N15-C16 175°; hydrogen bond O22-H···N18 1.99 Å | 0.00
2: C1-C2-C5-C6 -64°; C6-C7-C8-N9 -121°; C8-N9-O10-H38 180°; C11-C12-C13-O14 -12°; C12-C13-N15-C16 177°; hydrogen bond O22-H···N18 1.99 Å | 0.06
3: C1-C2-C5-C6 64°; C6-C7-C8-N9 120°; C8-N9-O10-H38 -178°; C11-C12-C13-O14 -77°; C12-C13-N15-C16 -178° | 1.84
4: C1-C2-C5-C6 -61°; C6-C7-C8-N9 -122°; C8-N9-O10-H38 -180°; C11-C12-C13-O14 -77°; C12-C13-N15-C16 -177° | 2.29
5: C1-C2-C5-C6 -61°; C6-C7-C8-N9 -123°; C8-N9-O10-H38 -180°; C11-C12-C13-O14 -79°; C12-C13-N15-C16 -176° | 2.31

**CC(=O)CCC(=O)N(N)c1nnno1**

1: C1-C2-C4-C5 167°; C2-C4-C5-C6 -64°; C4-C5-C6-O7 -16°; C5-C6-N8-N9 -175°; C6-N8-N9-H22 -48° | 0.00
2: C1-C2-C4-C5 -164°; C2-C4-C5-C6 66°; C4-C5-C6-O7 11°; C5-C6-N8-N9 -2°; C6-N8-N9-H22 120° | 0.63
3: C1-C2-C4-C5 -160°; C2-C4-C5-C6 66°; C4-C5-C6-O7 8°; C5-C6-N8-N9 -3°; C6-N8-N9-H22 -125° | 0.65
4: C1-C2-C4-C5 166°; C2-C4-C5-C6 -66°; C4-C5-C6-O7 -13°; C5-C6-N8-N9 179°; C6-N8-N9-H22 3°; hydrogen bond N9-H···O7 2.03 Å | 2.06
5: C1-C2-C4-C5 -177°; C2-C4-C5-C6 180°; C4-C5-C6-O7 0°; C5-C6-N8-N9 -1°; C6-N8-N9-H22 123° | 2.18